Calculated reaction enthalpies from bond strengths (gas phase, 298.15 K, bond dissociation enthalpies in kJ/mol, ±2 kJ/mol)

Cc1ccc(C2C=C2CC#N)cc1 + C → CC#N + CC1=CC1c1ccc(C)cc1; broken C-C in Cc1ccc(C2C=C2CC#N)cc1 435.1, C-H in C 438.0; formed C-C in CC#N 511.7, C-H in CC1=CC1c1ccc(C)cc1 366.4; ΔH 873.1 - 878.1 = -5.0 kJ/mol

ClC1=CC1 + OO → OC1=C(Cl)C1 + O; broken C-H in ClC1=CC1 465.5, O-O in OO 209.5; formed C-O in OC1=C(Cl)C1 445.8, H-O in O 496.4; ΔH 675.0 - 942.2 = -267.2 kJ/mol